Relaxed molecules: calculated positions (Å); atoms in the order of the SMILES, hydrogens last

atom x y z
O1 -3.105 0.609 -0.894
C2 -2.501 0.512 0.333
C3 -1.212 0.574 0.559
C4 0.077 0.621 0.797
C5 0.997 -0.567 0.770
Si6 1.988 -0.603 -0.825
H7 -2.419 0.716 -1.558
H8 -3.224 0.382 1.123
H9 0.538 1.586 0.991
H10 1.689 -0.525 1.613
H11 0.425 -1.491 0.853
H12 2.725 0.668 -0.978
H13 1.070 -0.761 -1.969
H14 2.953 -1.720 -0.814

SMILES: OC=C=CC[SiH3]

---

atom x y z
C1 0.272 2.588 0.511
C2 -0.270 1.202 0.854
C3 0.127 0.856 2.288
C4 -1.793 1.222 0.735
C5 0.342 0.204 -0.139
C6 -0.088 -1.249 0.030
C7 0.621 -2.181 -0.927
O8 0.181 -1.796 -2.247
N9 0.757 -2.558 -3.266
O10 0.390 -2.234 -4.360
O11 1.531 -3.427 -2.944
H12 0.000 2.870 -0.506
H13 -0.132 3.341 1.191
H14 1.360 2.611 0.590
H15 -0.292 -0.099 2.606
H16 -0.236 1.619 2.977
H17 1.213 0.801 2.388
H18 -2.235 0.272 1.036
H19 -2.211 1.997 1.379
H20 -2.101 1.432 -0.290
H21 0.094 0.529 -1.152
H22 1.432 0.258 -0.052
H23 -1.164 -1.358 -0.109
H24 0.144 -1.603 1.036
H25 0.355 -3.222 -0.757
H26 1.703 -2.076 -0.869

SMILES: CC(C)(C)CCCO[N+](=O)[O-]

---

atom x y z
O1 0.973 0.686 3.122
C2 0.149 0.463 2.256
N3 0.310 0.785 0.951
C4 1.554 1.404 0.552
C5 1.531 2.889 0.820
F6 0.547 3.473 0.080
F7 2.708 3.431 0.417
C8 -0.700 0.480 -0.049
C9 -0.367 -0.750 -0.864
C10 -1.421 -1.252 -1.874
C11 -1.051 -2.696 -1.469
C12 -0.436 -2.129 -0.170
H13 -0.817 -0.020 2.461
H14 1.718 1.248 -0.513
H15 2.377 0.969 1.117
H16 1.366 3.137 1.865
H17 -1.645 0.320 0.474
H18 -0.831 1.352 -0.692
H19 0.598 -0.628 -1.361
H20 -2.429 -0.993 -1.543
H21 -1.306 -0.964 -2.917
H22 -0.284 -3.105 -2.123
H23 -1.858 -3.417 -1.374
H24 -1.169 -2.115 0.639
H25 0.488 -2.569 0.196

SMILES: O=CN(CC(F)F)CC1CCC1

---

atom x y z
C1 -2.356 -0.535 2.567
C2 -2.054 0.210 1.508
C3 -1.174 -0.216 0.371
O4 -0.726 -1.550 0.640
C5 -0.171 -2.230 -0.363
C6 0.050 -1.798 -1.610
N7 0.635 -2.712 -2.559
O8 0.952 -3.839 -2.196
O9 0.778 -2.282 -3.697
C10 -0.014 0.740 0.201
C11 1.060 0.697 1.089
C12 2.109 1.596 0.953
C13 2.087 2.551 -0.060
C14 1.012 2.603 -0.939
C15 -0.035 1.694 -0.809
H16 -2.989 -0.139 3.348
H17 -1.982 -1.541 2.677
H18 -2.434 1.219 1.416
H19 -1.762 -0.232 -0.553
H20 0.105 -3.235 -0.083
H21 -0.141 -0.825 -2.022
H22 1.071 -0.043 1.878
H23 2.944 1.555 1.638
H24 2.905 3.248 -0.163
H25 0.992 3.340 -1.729
H26 -0.866 1.726 -1.503

SMILES: C=C[C@H](O/C=C/[N+](=O)[O-])c1ccccc1